Computed reaction thermochemistry (isolated molecules, 298.15 K, machine-learned potential, ±3 kJ/mol)

reaction: type | heat of reaction (kJ/mol) | ΔG (kJ/mol)
- CCc1cc(SC)n[nH]1 + chlorine (ClCl) → CCc1cc(SCCl)n[nH]1 + hydrogen chloride (Cl): chlorination of a saturated carbon | -109.9 | -106.4
- C#CC(O)C(=O)OCS + water (O) → C#CC(O)C(=O)O + OCS: hydrolysis of the C(=O)-O bond | 14.0 | 6.9
- COCCCB(O)O + methane (C) → CCB(O)O + CCOC: exchange of groups with methane | 26.4 | 15.0